## Calculated reaction thermochemistry (isolated molecules, 298.15 K, ±3 kJ/mol)

reaction	heat of reaction (kJ/mol)
C=CC(=O)CC(F)(F)F + 1,3-butadiene, C=CC=C → O=C(CC(F)(F)F)C1CC=CCC1	-165.2
C=CC(=O)CC(F)(F)F + hydrogen bromide, Br → O=C(CCBr)CC(F)(F)F	-68.0
CC(=O)OC=COCS + 1,3-butadiene, C=CC=C → CC(=O)OC1CC=CCC1OCS	-184.3
CC(=O)OC=COCS + hydrogen bromide, Br → CC(=O)OC(Br)COCS	-70.8
FC(F)C1NC1Cl + methane, C → CC1NC1Cl + FCF	22.8
FC(F)C1NC1Cl + chlorine, ClCl → FC(F)C1NC1(Cl)Cl + hydrogen chloride, Cl	-105.7
NCC(O)C(O)CCF + methane, C → CC(O)C(O)CCF + methylamine, CN	27.8
NCC(O)C(O)CCF → NC=CC(O)CCF + water, O	36.2
C=CC(N)C(=O)OCO → C=CC(N)C(=O)OC=O + hydrogen, [H][H]	62.7
C=CC(N)C(=O)OCO + hydrogen bromide, Br → NC(CCBr)C(=O)OCO	-74.3
COCCCCCCN + chlorine, ClCl → COCCCCC(Cl)CN + hydrogen chloride, Cl	-137.0
COCCCCCCN + chlorine, ClCl → COCCC(Cl)CCCN + hydrogen chloride, Cl	-134.5
CC(CCN)CCN + methane, C → CCC(C)CCN + methylamine, CN	21.0
CC(CCN)CCN + chlorine, ClCl → CC(CCN)CC(N)Cl + hydrogen chloride, Cl	-153.0
Oc1nncs1 + nitric acid, O[N+](=O)[O-] → O=[N+]([O-])c1nnc(O)s1 + water, O	-87.2
Oc1nncs1 + chlorine, ClCl → Oc1nnc(Cl)s1 + hydrogen chloride, Cl	-106.7